## Geometry, calculated (gas phase, Å, at the energy minimum)

### C[S@](=O)C(=O)Cc1cccs1, C7H8O2S2

Rotational constants (GHz): 1.464, 0.624, 0.541

19
C[S@](=O)C(=O)Cc1cccs1 C7H8O2S2
H -1.6235 1.6461 -2.5358
H 0.5814 -2.2575 -0.5033
H 0.8895 1.4448 0.4629
C -0.6555 -0.0321 -1.4625
C -2.5700 1.0282 -0.6991
H 0.1993 -0.2212 -2.0936
H -0.6503 -2.6103 0.7432
H 2.5679 1.9395 0.8413
S -2.2899 -0.1615 0.4991
C -0.8913 -0.7440 -0.3179
H 1.5195 1.3037 2.1435
H -3.4201 1.6842 -0.6205
C 1.7618 1.2522 1.0841
C -0.0465 -1.8330 0.2781
O 0.6087 -1.2166 2.5281
C -1.6253 0.9835 -1.6846
O 2.4398 -0.5747 -0.7422
C 0.8261 -1.2244 1.3494
S 2.3784 -0.4070 0.7299

### C[C@]12CC[C@H](C(F)(F)F)[C@H]1NCS[C@H]2CN, C10H17F3N2S

Rotational constants (GHz): 0.956, 0.293, 0.259

33
C[C@]12CC[C@H](C(F)(F)F)[C@H]1NCS[C@H]2CN C10H17F3N2S
C -0.5247 -2.1777 -0.5733
C -0.3702 0.1367 0.0943
H -1.8983 -0.6295 -1.2860
H -0.2722 -0.5265 -1.9583
H -1.3047 -2.5343 0.0977
H 1.6359 -2.3267 -0.4652
H -1.6512 1.7389 -1.9277
C -0.3020 1.6387 -0.2532
H 1.1636 -0.3533 1.5676
C -1.3159 0.0009 1.2960
C -1.5798 2.1629 -0.9249
C -0.8418 -0.7608 -1.0552
H -0.9593 0.6122 2.1263
H 3.3245 1.5688 -0.7460
H 2.3333 1.7730 0.7055
F 0.0070 -2.7225 2.3113
H -1.6514 4.0346 -0.1202
H -2.4475 1.8096 -0.3697
N 2.2012 -0.0915 -0.1957
H -0.1625 2.1907 0.6834
C 0.9397 -2.9382 1.3707
N -1.6868 3.6095 -1.0379
H -2.3253 0.3236 1.0460
F 2.1279 -2.8019 1.9678
C 2.3648 1.3333 -0.2923
H -0.9009 3.9816 -1.5553
S 1.0887 2.1112 -1.3207
H 2.2090 -0.4736 -1.1340
H -0.4461 -2.8953 -1.3864
C 0.8088 -2.0269 0.1795
H -1.3784 -1.0230 1.6523
C 0.9910 -0.5220 0.5014
F 0.8238 -4.2225 1.0023

### C[C@]12CC[C@H](C(F)(F)F)[C@H]1NCS[C@@H]2CN, C10H17F3N2S

Rotational constants (GHz): 0.850, 0.317, 0.285

33
C[C@]12CC[C@H](C(F)(F)F)[C@H]1NCS[C@@H]2CN C10H17F3N2S
F 3.3460 0.6844 -2.0204
C 1.1446 0.6259 -0.1309
H -0.5012 -0.0104 2.8844
H -0.1686 1.5911 2.2296
H -4.4201 -0.9885 0.7775
C 2.8394 -0.4879 -1.6358
H -1.3863 -0.3713 -0.7810
C 0.8550 -1.7497 -0.7362
H -3.9552 0.2411 -0.1788
H -0.4275 3.2514 -1.5404
C 0.1405 0.5465 2.2014
H 1.5883 -2.5455 -0.8452
H -2.1608 -1.4106 1.4282
N 0.9295 1.9727 -0.6341
H 1.0882 2.6435 0.1054
H -0.0266 -2.0489 -1.2994
H 1.1626 0.4749 2.5759
H 2.0562 0.6705 0.4698
C -2.4680 -0.4395 1.0392
H 0.8663 -0.0943 -2.1714
C 1.3827 -0.3995 -1.2624
H -0.4669 1.5890 -2.1250
C -0.3535 2.2104 -1.2369
S -1.7687 1.8828 -0.1392
F 3.5921 -0.9226 -0.6089
C 0.0641 -0.0154 0.7886
N -3.6556 -0.6433 0.2134
C -1.3458 0.1394 0.1849
H -0.2443 -2.1783 1.1135
C 0.5033 -1.4857 0.7303
H 1.3969 -1.5982 1.3488
H -2.6369 0.2176 1.9001
F 3.0301 -1.3515 -2.6451

### C[C@]12CC[C@@H](C(F)(F)F)[C@H]1NCS[C@H]2CN, C10H17F3N2S

Rotational constants (GHz): 0.990, 0.296, 0.261

33
C[C@]12CC[C@@H](C(F)(F)F)[C@H]1NCS[C@H]2CN C10H17F3N2S
C -0.1683 2.2298 2.6109
H 2.1364 -0.7149 1.2126
H -1.0688 -2.2715 -3.5521
C 0.4706 1.2048 1.7073
C -2.5877 -0.0701 -0.0647
S -1.9096 -0.4812 -1.6993
H -0.6551 -2.1845 -0.6103
H 2.3060 1.9200 0.7808
C -0.3717 -1.2476 -1.1046
C 1.0231 0.8855 -0.6705
H 1.4225 -1.9696 -2.0654
H 0.8912 2.8331 0.3131
C 1.2518 1.8291 0.5296
H -0.2877 -3.4528 -2.7642
H -0.7086 -0.6315 1.7867
H 1.9478 0.6757 -1.2069
F -0.9217 1.6631 3.5562
H 0.3276 1.3326 -1.3816
C -0.4729 0.1680 1.0789
H 0.6147 -0.6785 -2.9293
F 0.7879 2.9364 3.2417
C 1.4935 -1.2772 0.5375
N -1.7357 0.7857 0.7092
C 0.4443 -1.5935 -2.3599
F -0.9292 3.1248 1.9680
H 1.1569 0.6776 2.3670
H -1.5912 1.6601 0.2206
H 1.0473 -2.0970 1.1030
C 0.4041 -0.3913 -0.0838
N -0.1519 -2.5766 -3.2518
H 2.1408 -1.7060 -0.2242
H -3.5459 0.4125 -0.2420
H -2.7603 -0.9948 0.4877

### CC(=O)CC/C(O)=C\C(C)(C)C, C10H18O2

Rotational constants (GHz): 1.793, 0.453, 0.413

30
CC(=O)CC/C(O)=C\C(C)(C)C C10H18O2
H -1.5984 1.9571 -3.1367
C 0.9254 -0.9179 1.5549
C -0.1427 0.1622 1.3760
H -2.9896 1.6602 -1.0733
H 3.9814 -1.1700 3.2015
H 0.5016 -1.7864 2.0676
H -0.3241 0.7993 -3.5282
O 1.0880 2.1682 0.7922
O 2.2938 0.6321 2.7614
H -0.9306 -1.4796 -0.6155
H -1.0714 -0.3200 1.0881
H -3.4061 0.0235 -1.5986
H 0.1204 -1.1681 -1.9991
H -1.5751 -1.6020 -2.2460
H 3.5496 -1.9438 1.6576
H -2.7371 0.2973 0.0111
H 1.4832 1.8665 1.6217
H -0.3210 0.6495 2.3375
C 2.1421 -0.5009 2.3474
C -1.2773 0.4449 -1.6109
C -0.2690 1.3172 -0.8857
H 0.1152 2.1636 -1.4450
H -2.0217 0.3176 -3.6456
C -1.3078 0.9083 -3.0699
C -0.8900 -1.0382 -1.6099
H 2.7065 -2.4137 3.1223
C 3.1664 -1.5704 2.6076
H 1.2685 -1.2868 0.5847
C 0.2051 1.2155 0.3626
C -2.6853 0.6147 -1.0299